Computed torsional energies (gas phase, the rest relaxed at each angle, atoms numbered as in the SMILES, hydrogens last, machine-learned potential, ±0.004 eV):

C#CCc1ccc(C(F)(F)F)cc1:

C2-C3-C4-C5 angle (degrees),relative energy (eV)
-165,0.002
-150,0.006
-135,0.013
-120,0.020
-105,0.025
-90,0.027
-75,0.025
-60,0.020
-45,0.013
-30,0.006
-15,0.001
0,0.000
15,0.001
30,0.006
45,0.013
60,0.020
75,0.025
90,0.027
105,0.025
120,0.020
135,0.013
150,0.006
165,0.002
180,0.000

O=C1C[C@@H]1c1ccc(F)cc1:

C3-C4-C5-C6 angle (degrees),relative energy (eV)
-165,0.025
-150,0.014
-135,0.007
-120,0.003
-105,0.000
-90,0.000
-75,0.002
-60,0.005
-45,0.009
-30,0.018
-15,0.028
0,0.031
15,0.024
30,0.014
45,0.007
60,0.003
75,0.000
90,0.000
105,0.002
120,0.005
135,0.010
150,0.017
165,0.027
180,0.031

C[C@@](N)(C#N)CCl:

C1-C2-C6-Cl7 angle (degrees),relative energy (eV)
-165,0.042
-150,0.141
-135,0.242
-120,0.282
-105,0.234
-90,0.138
-75,0.060
-60,0.042
-45,0.087
-30,0.168
-15,0.248
0,0.282
15,0.249
30,0.174
45,0.107
60,0.085
75,0.123
90,0.205
105,0.288
120,0.312
135,0.248
150,0.134
165,0.036
180,0.000

N#CNC(N)=O:

C2-N3-C4-N5 angle (degrees),relative energy (eV)
-165,0.189
-150,0.236
-135,0.310
-120,0.396
-105,0.434
-90,0.355
-75,0.260
-60,0.166
-45,0.087
-30,0.033
-15,0.006
0,0.000
15,0.006
30,0.033
45,0.087
60,0.166
75,0.260
90,0.355
105,0.434
120,0.396
135,0.310
150,0.236
165,0.189
180,0.178